Enthalpies of isomers (computed, isolated molecules, 298.15 K)

C14H11F3S (±0.3 kcal/mol)

isomer	relative enthalpy (kcal/mol)
C/C(=C/c1cccs1)c1ccc(C(F)(F)F)cc1	0.0
C/C(=C\c1cccs1)c1ccc(C(F)(F)F)cc1	0.6

C7H14N2O2S (±0.5 kcal/mol)

isomer	relative enthalpy (kcal/mol)
CSN1CCO[C@H](NC(C)=O)C1	0.0
C=C(C)CNC(=O)[C@H](N)[S@](C)=O	6.0
C=CCCNC(=O)[C@H](N)[S@](C)=O	8.8

C10H20N2O3 (±0.2 kcal/mol)

isomer	relative enthalpy (kcal/mol)
CO[C@H]1C[C@H](O)[C@@H](O)[C@]2(CN)CCN[C@H]12	0.0
CO[C@H]1C[C@H](O)[C@H](O)[C@@]2(CN)CCN[C@H]12	2.4
CO[C@H]1C[C@H](O)[C@@H](O)[C@]2(CN)CCN[C@@H]12	2.9
CO[C@H]1C[C@H](O)[C@H](O)[C@]2(CN)CCN[C@@H]12	6.9

C8H9NO (±0.5 kcal/mol)

isomer	relative enthalpy (kcal/mol)
CNC(=O)c1ccccc1	0.0
C=Cc1cccnc1CO	26.4
Oc1cncc(C2CC2)c1	33.0
C/C(=N\O)c1ccccc1	41.0
C#CC1=CCC[C@H]1C(N)=O	42.8
CC#C/N=C/C=C/C(C)=O	72.3
CC#Cc1cc(CC)no1	75.1
C#CCCN(C=O)CC#C	91.8

C3H8BNO3 (±0.4 kcal/mol)

isomer	relative enthalpy (kcal/mol)
NCC(=O)CB(O)O	0.0
NC[C@H](C=O)B(O)O	4.0
N[C@H](CC=O)B(O)O	10.0
CO[N@]1C[C@@H]1B(O)O	67.7
O=[N+]([O-])CBCCO	149.5
COCBC[N+](=O)[O-]	160.7

C6H6F3NO (±0.2 kcal/mol)

isomer	relative enthalpy (kcal/mol)
C#CC/C(=N\C)OC(F)(F)F	0.0
C#CC/C(=N/C)OC(F)(F)F	0.4

C9H13ClFNO2S (±0.7 kcal/mol)

isomer	relative enthalpy (kcal/mol)
CS[C@]1(Cl)C[C@@H]2OCC[C@]2(F)[C@H]1C(N)=O	0.0
C[C@H](C(N)=O)[C@]1(F)C[C@@]2(Cl)CSCO[C@H]21	15.0

C9H12F3N5O3 (±0.3 kcal/mol)

isomer	relative enthalpy (kcal/mol)
C[C@H](O)NN(/C=N/O)c1nc2c([nH]1)OC[C@H]2C(F)(F)F	0.0
C[C@H](O)NN(/C=N/O)c1nc2c([nH]1)OC[C@@H]2C(F)(F)F	0.6
C[C@H](O)NN(/C=N\O)c1nc2c([nH]1)OC[C@@H]2C(F)(F)F	4.0
C[C@H](O)NN(/C=N\O)c1nc2c([nH]1)OC[C@H]2C(F)(F)F	4.8